# Isomers of C18H22N2O3S (calculated, isolated molecules, 298.15 K, from a machine-learned potential, ±1.4 kJ/mol)

isomer                                                             enthalpy above the lowest of these (kJ/mol)
COC(=O)c1cccc(C(=O)N[C@@H]2N[C@H]3C[C@@H]4CCC[C@H]4[C@@H]3S2)c1    67.8
COC(=O)c1cccc(C(=O)N[C@@H]2N[C@@H]3C[C@@H]4CCC[C@@H]4[C@H]3S2)c1   23.5
COC(=O)c1cccc(C(=O)N[C@@H]2N[C@@H]3C[C@H]4CCC[C@@H]4[C@@H]3S2)c1   18.3
COC(=O)c1cccc(C(=O)N[C@@H]2N[C@@H]3C[C@@H]4CCC[C@@H]4[C@@H]3S2)c1  0.0